# Geometry (calculated, isolated molecules, Å, at the energy minimum)

18
C4H9NO4
C 1.10 0.14 -1.00
C -0.12 -0.25 -1.81
H -0.04 0.16 -2.82
H -1.03 0.17 -1.35
C -0.10 -0.27 1.21
H 1.12 1.23 -0.92
H 2.01 -0.12 0.93
O -0.19 -1.67 -1.84
H -0.99 -0.68 0.73
C 1.14 -0.49 0.38
N -1.38 1.55 2.04
H -0.00 -0.70 2.21
H 1.26 -1.57 0.28
H 1.99 -0.16 -1.55
O -1.51 2.74 2.11
H -0.93 -1.92 -2.39
O -2.08 0.68 2.49
O -0.25 1.16 1.32
SMILES: O=[N+]([O-])OCCCCO